Computed tautomeric equilibria (gas phase, 298.15 K, ±1.2 to 3 kJ/mol)

tautomer A,tautomer B,ΔH (A to B) (kJ/mol),ΔG (A to B) (kJ/mol),B at equilibrium (%)
NC(O)=C1CCCCC1=CO,NC(=O)C1CCCCC1C=O,-117,-118,>99
NC(=O)C1CCCCC1=CO,NC(=O)C1CCCCC1C=O,-35,-34,>99
N=C(O)C1CCCCC1=CO,NC(=O)C1CCCCC1C=O,-88,-89,>99
N=C(O)C1CCCCC1C=O,NC(=O)C1CCCCC1C=O,-57,-57,>99
S=CC=CNCl,SC=CC=NCl,-13,-12,>99
S=CCC=NCl,SC=CC=NCl,-28,-25,>99
COC(SC)(C(C)=O)C(=O)C1=CNC(=CN=O)N=N1,COC(SC)(C(C)=O)C(=O)c1cnc(C=NO)nn1,-93,-95,>99
C=C(O)C(OC)(SC)C(=O)C1=NNC(=CN=O)N=C1,COC(SC)(C(C)=O)C(=O)c1cnc(C=NO)nn1,-97,-102,>99
C=C(O)C(OC)(SC)C(=O)C1=CNC(=C=NO)N=N1,COC(SC)(C(C)=O)C(=O)c1cnc(C=NO)nn1,-213,-213,>99
COC(SC)(C(C)=O)C(O)=c1cnc(=CN=O)nn1,COC(SC)(C(C)=O)C(=O)c1cnc(C=NO)nn1,-147,-149,>99